**Reaction energies, computed (gas phase, 298.15 K, ±0.019 to 0.05 eV)**

{"reaction": "CC(=O)C1CCCC(c2ccccc2)O1 + O[N+](=O)[O-] (nitric acid) = CC(=O)C1CCCC(c2ccc([N+](=O)[O-])cc2)O1 + O (water)", "delta_h_ev": -1.334}
{"reaction": "CC(=O)C1CCCC(c2ccccc2)O1 + ClCl (chlorine) = CC(=O)C1CCCC(c2cccc(Cl)c2)O1 + Cl (hydrogen chloride)", "delta_h_ev": -1.286}
{"reaction": "CC(=O)C1CCCC(c2ccccc2)O1 + ClCl (chlorine) = CC(=O)C1CCCC(c2ccccc2Cl)O1 + Cl (hydrogen chloride)", "delta_h_ev": -1.296}
{"reaction": "CC(=O)C1CCCC(c2ccccc2)O1 + C (methane) = CC1CCCC(c2ccccc2)O1 + CC=O (acetaldehyde)", "delta_h_ev": 0.316}
{"reaction": "CC(=O)C1CCCC(c2ccccc2)O1 + NO (hydroxylamine) = CC(=NO)C1CCCC(c2ccccc2)O1 + O (water)", "delta_h_ev": -0.473}
{"reaction": "CC(=O)C1CCCC(c2ccccc2)O1 + C#N (hydrogen cyanide) = CC(O)(C#N)C1CCCC(c2ccccc2)O1", "delta_h_ev": -0.615}
{"reaction": "CC(=O)C1CCCC(c2ccccc2)O1 + CN (methylamine) = CN=C(C)C1CCCC(c2ccccc2)O1 + O (water)", "delta_h_ev": -0.017}
{"reaction": "CC(=O)C1CCCC(c2ccccc2)O1 + O (water) = CC(O)(O)C1CCCC(c2ccccc2)O1", "delta_h_ev": -0.312}
{"reaction": "C=Cc1cocc1C(C)(C)C + ClCl (chlorine) = C=Cc1c(C(C)(C)C)coc1Cl + Cl (hydrogen chloride)", "delta_h_ev": -1.169}
{"reaction": "C=Cc1cocc1C(C)(C)C + Cl (hydrogen chloride) = CC(Cl)c1cocc1C(C)(C)C", "delta_h_ev": -0.610}
{"reaction": "C=Cc1cocc1C(C)(C)C + C=CC=C (1,3-butadiene) = CC(C)(C)c1cocc1C1CC=CCC1", "delta_h_ev": -1.620}
{"reaction": "C=Cc1cocc1C(C)(C)C + Br (hydrogen bromide) = CC(Br)c1cocc1C(C)(C)C", "delta_h_ev": -0.712}
{"reaction": "C=Cc1cocc1C(C)(C)C + BrBr (bromine) = CC(C)(C)c1cocc1C(Br)CBr", "delta_h_ev": -1.154}
{"reaction": "C=Cc1cocc1C(C)(C)C + Cl (hydrogen chloride) = CC(C)(C)c1cocc1CCCl", "delta_h_ev": -0.566}
{"reaction": "C=Cc1cocc1C(C)(C)C + O (water) = CC(O)c1cocc1C(C)(C)C", "delta_h_ev": -0.401}
{"reaction": "C=Cc1cocc1C(C)(C)C + O[N+](=O)[O-] (nitric acid) = C=Cc1coc([N+](=O)[O-])c1C(C)(C)C + O (water)", "delta_h_ev": -0.895}
{"reaction": "ClC1CCSC1 = C1=CCSC1 + Cl (hydrogen chloride)", "delta_h_ev": 0.609}
{"reaction": "ClC1CCSC1 + OO (hydrogen peroxide) = O=S1CCC(Cl)C1 + O (water)", "delta_h_ev": -2.216}
{"reaction": "ClC1CCSC1 + ClCl (chlorine) = ClC1(Cl)CCSC1 + Cl (hydrogen chloride)", "delta_h_ev": -1.195}
{"reaction": "ClC1CCSC1 + ClCl (chlorine) = ClC1CSCC1Cl + Cl (hydrogen chloride)", "delta_h_ev": -1.272}
{"reaction": "ClC1CCSC1 + O (water) = OC1CCSC1 + Cl (hydrogen chloride)", "delta_h_ev": 0.166}
{"reaction": "ClC1CCSC1 = C1=CSCC1 + Cl (hydrogen chloride)", "delta_h_ev": 0.582}
{"reaction": "COC(=O)CP(C)C1CCCCCC1 + C (methane) = CCP(C)C1CCCCCC1 + COC=O (methyl formate)", "delta_h_ev": 0.521}
{"reaction": "COC(=O)CP(C)C1CCCCCC1 + C (methane) = COC(C)=O (methyl acetate) + CP(C)C1CCCCCC1", "delta_h_ev": 0.143}
{"reaction": "COC(=O)CP(C)C1CCCCCC1 + ClCl (chlorine) = COC(=O)CP(CCl)C1CCCCCC1 + Cl (hydrogen chloride)", "delta_h_ev": -1.115}
{"reaction": "COC(=O)CP(C)C1CCCCCC1 + ClCl (chlorine) = COC(=O)CP(C)C1(Cl)CCCCCC1 + Cl (hydrogen chloride)", "delta_h_ev": -1.357}
{"reaction": "COC(=O)CP(C)C1CCCCCC1 + O (water) = CO (methanol) + CP(CC(=O)O)C1CCCCCC1", "delta_h_ev": 0.300}
{"reaction": "CC(C)CS(N)(=O)=O + ClCl (chlorine) = CC(C)C(Cl)S(N)(=O)=O + Cl (hydrogen chloride)", "delta_h_ev": -1.122}
{"reaction": "CC(C)CS(N)(=O)=O + C (methane) = CC(C)C (isobutane) + CS(N)(=O)=O", "delta_h_ev": 0.112}
{"reaction": "CC(C)CS(N)(=O)=O + C (methane) = CCC (propane) + CCS(N)(=O)=O", "delta_h_ev": 0.147}
{"reaction": "CC(C)CS(N)(=O)=O + ClCl (chlorine) = CC(C)(Cl)CS(N)(=O)=O + Cl (hydrogen chloride)", "delta_h_ev": -1.341}
{"reaction": "CC1CNc2ocnc21 + ClCl (chlorine) = CC1CNc2oc(Cl)nc21 + Cl (hydrogen chloride)", "delta_h_ev": -1.120}
{"reaction": "CC1CNc2ocnc21 + ClCl (chlorine) = CC1c2ncoc2NC1Cl + Cl (hydrogen chloride)", "delta_h_ev": -1.405}
{"reaction": "CC1CNc2ocnc21 + ClCl (chlorine) = CC1(Cl)CNc2ocnc21 + Cl (hydrogen chloride)", "delta_h_ev": -1.414}
{"reaction": "CC1CNc2ocnc21 + O[N+](=O)[O-] (nitric acid) = CC1CNc2oc([N+](=O)[O-])nc21 + O (water)", "delta_h_ev": -0.942}
{"reaction": "C=C(COC=C[SiH3])[Si](C)(C)C + Br (hydrogen bromide) = C=C(COC(Br)C[SiH3])[Si](C)(C)C", "delta_h_ev": -0.659}
{"reaction": "C=C(COC=C[SiH3])[Si](C)(C)C + C (methane) = C=C[Si](C)(C)C + CCOC=C[SiH3]", "delta_h_ev": 0.190}
{"reaction": "C=C(COC=C[SiH3])[Si](C)(C)C + BrBr (bromine) = C=C(COC(Br)C([SiH3])Br)[Si](C)(C)C", "delta_h_ev": -1.089}
{"reaction": "C=C(COC=C[SiH3])[Si](C)(C)C + Br (hydrogen bromide) = C[Si](C)(C)C(CBr)COC=C[SiH3]", "delta_h_ev": -0.681}
{"reaction": "C=C(COC=C[SiH3])[Si](C)(C)C + Cl (hydrogen chloride) = CC(Cl)(COC=C[SiH3])[Si](C)(C)C", "delta_h_ev": -0.720}
{"reaction": "C=C(COC=C[SiH3])[Si](C)(C)C + C (methane) = C=C(C)[Si](C)(C)C + COC=C[SiH3]", "delta_h_ev": 0.285}
{"reaction": "C=C(COC=C[SiH3])[Si](C)(C)C + C=CC=C (1,3-butadiene) = C=C(COC1CC=CCC1[SiH3])[Si](C)(C)C", "delta_h_ev": -1.421}
{"reaction": "C=C(COC=C[SiH3])[Si](C)(C)C + ClCl (chlorine) = C=C(C(Cl)OC=C[SiH3])[Si](C)(C)C + Cl (hydrogen chloride)", "delta_h_ev": -1.342}
{"reaction": "C#CCCCCN(C)C + ClCl (chlorine) = C#CCCCC(Cl)N(C)C + Cl (hydrogen chloride)", "delta_h_ev": -1.593}
{"reaction": "C#CCCCCN(C)C + C (methane) = C#CC (propyne) + CCCCN(C)C", "delta_h_ev": 0.120}
{"reaction": "C#CCCCCN(C)C + ClCl (chlorine) = C#CCCC(Cl)CN(C)C + Cl (hydrogen chloride)", "delta_h_ev": -1.387}
{"reaction": "C#CCCCCN(C)C + C (methane) = C#C (acetylene) + CCCCCN(C)C", "delta_h_ev": 0.338}
{"reaction": "C#CCCCCN(C)C + [H][H] (hydrogen) = C=CCCCCN(C)C", "delta_h_ev": -1.716}
{"reaction": "NS(=O)(=O)c1ccccc1COc1ccccc1 + ClCl (chlorine) = NS(=O)(=O)c1ccccc1COc1ccc(Cl)cc1 + Cl (hydrogen chloride)", "delta_h_ev": -1.265}
{"reaction": "NS(=O)(=O)c1ccccc1COc1ccccc1 + ClCl (chlorine) = NS(=O)(=O)c1ccccc1COc1ccccc1Cl + Cl (hydrogen chloride)", "delta_h_ev": -1.224}
{"reaction": "NS(=O)(=O)c1ccccc1COc1ccccc1 + C (methane) = COc1ccccc1 (anisole) + Cc1ccccc1S(N)(=O)=O", "delta_h_ev": 0.197}
{"reaction": "NS(=O)(=O)c1ccccc1COc1ccccc1 + O[N+](=O)[O-] (nitric acid) = NS(=O)(=O)c1ccc([N+](=O)[O-])cc1COc1ccccc1 + O (water)", "delta_h_ev": -1.212}
{"reaction": "NS(=O)(=O)c1ccccc1COc1ccccc1 + O[N+](=O)[O-] (nitric acid) = NS(=O)(=O)c1ccccc1COc1ccccc1[N+](=O)[O-] + O (water)", "delta_h_ev": -1.184}
{"reaction": "NS(=O)(=O)c1ccccc1COc1ccccc1 + ClCl (chlorine) = NS(=O)(=O)c1ccccc1C(Cl)Oc1ccccc1 + Cl (hydrogen chloride)", "delta_h_ev": -1.257}
{"reaction": "CCOC1(C(C)C)CCCC1C(=O)n1ccc(Cl)c1 + C#N (hydrogen cyanide) = CCOC1(C(C)C)CCCC1C(O)(C#N)n1ccc(Cl)c1", "delta_h_ev": -0.037}
{"reaction": "CCOC1(C(C)C)CCCC1C(=O)n1ccc(Cl)c1 + ClCl (chlorine) = CCOC1(C(C)C)CCCC1C(=O)n1ccc(Cl)c1Cl + Cl (hydrogen chloride)", "delta_h_ev": -0.888}
{"reaction": "CCOC1(C(C)C)CCCC1C(=O)n1ccc(Cl)c1 + O (water) = CCOC1(C(C)C)CCCC1C(O)(O)n1ccc(Cl)c1", "delta_h_ev": 0.069}
{"reaction": "CCOC1(C(C)C)CCCC1C(=O)n1ccc(Cl)c1 + O[N+](=O)[O-] (nitric acid) = CCOC1(C(C)C)CCCC1C(=O)n1ccc(Cl)c1[N+](=O)[O-] + O (water)", "delta_h_ev": -0.875}
{"reaction": "CCOC1(C(C)C)CCCC1C(=O)n1ccc(Cl)c1 + NO (hydroxylamine) = CCOC1(C(C)C)CCCC1C(=NO)n1ccc(Cl)c1 + O (water)", "delta_h_ev": 0.044}
{"reaction": "CCOC1(C(C)C)CCCC1C(=O)n1ccc(Cl)c1 + C (methane) = CCOC1(C(C)C)CCCC1C + O=Cn1ccc(Cl)c1", "delta_h_ev": 0.422}
{"reaction": "CCOC1(C(C)C)CCCC1C(=O)n1ccc(Cl)c1 + ClCl (chlorine) = CCOC1(C(C)C)CCC(Cl)C1C(=O)n1ccc(Cl)c1 + Cl (hydrogen chloride)", "delta_h_ev": -1.265}
{"reaction": "CCOC1(C(C)C)CCCC1C(=O)n1ccc(Cl)c1 + O[N+](=O)[O-] (nitric acid) = CCOC1(C(C)C)CCCC1C(=O)n1cc(Cl)c([N+](=O)[O-])c1 + O (water)", "delta_h_ev": -1.059}
{"reaction": "CS(=O)(=O)C1CCCCC1C#N + ClCl (chlorine) = CS(=O)(=O)C1(Cl)CCCCC1C#N + Cl (hydrogen chloride)", "delta_h_ev": -1.175}
{"reaction": "CS(=O)(=O)C1CCCCC1C#N + C (methane) = C#N (hydrogen cyanide) + CC1CCCCC1S(C)(=O)=O", "delta_h_ev": 0.423}
{"reaction": "CS(=O)(=O)C1CCCCC1C#N + O (water) = CS(=O)(=O)C1CCCCC1C(N)=O", "delta_h_ev": -0.860}
{"reaction": "CS(=O)(=O)C1CCCCC1C#N + ClCl (chlorine) = CS(=O)(=O)C1CC(Cl)CCC1C#N + Cl (hydrogen chloride)", "delta_h_ev": -1.333}
{"reaction": "CC(=O)OCNC(=O)NCC(F)(F)F + O (water) = CC(=O)OCNC(=O)O + NCC(F)(F)F", "delta_h_ev": 0.080}
{"reaction": "CC(=O)OCNC(=O)NCC(F)(F)F + C (methane) = CCNC(=O)NCOC(C)=O + FC(F)F (fluoroform)", "delta_h_ev": 0.315}
{"reaction": "CC(=O)OCNC(=O)NCC(F)(F)F + O (water) = CC(=O)O (acetic acid) + O=C(NCO)NCC(F)(F)F", "delta_h_ev": 0.113}
{"reaction": "CC(=O)OCNC(=O)NCC(F)(F)F + ClCl (chlorine) = O=C(NCOC(=O)CCl)NCC(F)(F)F + Cl (hydrogen chloride)", "delta_h_ev": -0.960}
{"reaction": "CC(=O)OCNC(=O)NCC(F)(F)F + ClCl (chlorine) = CC(=O)OCNC(=O)NC(Cl)C(F)(F)F + Cl (hydrogen chloride)", "delta_h_ev": -1.150}
{"reaction": "CC(=O)OCNC(=O)NCC(F)(F)F + O (water) = CC(=O)OCN + O=C(O)NCC(F)(F)F", "delta_h_ev": 0.157}
{"reaction": "CC(=O)OCNC(=O)NCC(F)(F)F + C (methane) = CC (ethane) + O=COCNC(=O)NCC(F)(F)F", "delta_h_ev": 0.479}